Snake of single atoms of C, C12, computed

Start (Å):
C -0.05 0.03 0.07
C 0.65 1.18 -0.05
C 1.64 1.60 -0.06
C 2.56 0.95 0.05
C 3.34 -0.16 -0.02
C 4.10 -1.25 0.07
C 5.13 -1.78 -0.05
C 6.06 -0.79 0.04
C 6.70 0.28 -0.05
C 7.60 1.40 -0.04
C 8.61 1.60 0.16
C 9.36 0.48 -0.01

Relaxed: C12
Energy released: 1380 kJ/mol, ±2%

Relaxed positions (Å):
C -2.41 0.24 -0.03
C -1.12 0.23 -0.03
C 0.17 0.22 -0.03
C 1.44 0.21 -0.02
C 2.73 0.22 -0.02
C 4.00 0.24 -0.01
C 5.28 0.27 0.00
C 6.55 0.30 0.02
C 7.84 0.34 0.03
C 9.11 0.38 0.04
C 10.40 0.43 0.06
C 11.69 0.47 0.07